# Calculated tautomers (gas phase, 298.15 K, machine-learned potential, ±1.4 kJ/mol)

tautomer A	tautomer B	ΔH (A to B) (kJ/mol)	ΔG (A to B) (kJ/mol)
Nc1ccn[nH]1	NC1=NN=CC1	53	54
Nc1ccn[nH]1	Nc1cc[nH]n1	-11	-9
Nc1ccn[nH]1	N=c1cc[nH][nH]1	81	84
Nc1ccn[nH]1	N=C1CC=NN1	53	54
CC#CCC(=O)CO	CC#CCC(O)=CO	38	39
CC#CCC(=O)CO	CC#CC=C(O)CO	24	24
CC#CCC(=O)CO	CC#CCC(O)C=O	12	13
CN(CS)C(=O)CCO	CN(CS)C(O)=CCO	93	95